Electron affinities of radicals, calculated (isolated molecules, 298.15 K, ±0.5 kcal/mol):

radical: anion; electron affinity (kcal/mol)
[CH2]C(=O)NC(C)COC(C)=O: [CH2-]C(=O)NC(C)COC(C)=O; 39.7
CC(=O)[N]C(C)COC(C)=O: CC(=O)[N-]C(C)COC(C)=O; 67.8
[CH2]C(=O)OCC(C)NC(C)=O: [CH2-]C(=O)OCC(C)NC(C)=O; 55.0
CO[C](Nc1ccncc1)C(=O)O: CO[C-](Nc1ccncc1)C(=O)O; 40.9
COC([N]c1ccncc1)C(=O)O: COC([N-]c1ccncc1)C(=O)O; 74.3
C1=C(C2CO2)[N]N=N1: c1nn[n-]c1C1CO1; 81.5
CSc1cccc(C(=O)[N]CCl)c1: CSc1cccc(C(=O)[N-]CCl)c1; 81.7